Calculated reaction energies (isolated molecules, 298.15 K, ±0.02 to 0.05 eV)

| reaction | type | reaction enthalpy (eV) |
| --- | --- | --- |
| COC(=O)ONc1nc(C(N)=O)ns1 + water (O) -> methanol (CO) + NC(=O)c1nsc(NOC(=O)O)n1 | hydrolysis of the C(=O)-O bond | 0.244 |
| COC(=O)ONc1nc(C(N)=O)ns1 + water (O) -> COC(=O)ONc1nc(C(=O)O)ns1 + ammonia (N) | hydrolysis of the C(=O)-N bond | 0.218 |
| COC(=O)ONc1nc(C(N)=O)ns1 + methane (C) -> COC(=O)ONc1nc(C)ns1 + formamide (NC=O) | exchange of groups with methane | 0.154 |
| COC(=O)ONc1nc(C(N)=O)ns1 + chlorine (ClCl) -> NC(=O)c1nsc(NOC(=O)OCCl)n1 + hydrogen chloride (Cl) | chlorination of a saturated carbon | -1.159 |
| CS(=O)(=O)c1cnc(C(=O)O)nc1 + methanol (CO) -> COC(=O)c1ncc(S(C)(=O)=O)cn1 + water (O) | esterification with methanol | -0.162 |
| CS(=O)(=O)c1cnc(C(=O)O)nc1 -> CS(=O)(=O)c1cncnc1 + carbon dioxide (O=C=O) | loss of carbon dioxide | -0.438 |
| CS(=O)(=O)c1cnc(C(=O)O)nc1 + chlorine (ClCl) -> CS(=O)(=O)c1cnc(C(=O)O)nc1Cl + hydrogen chloride (Cl) | chlorination of the aromatic ring | -1.195 |
| CS(=O)(=O)c1cnc(C(=O)O)nc1 + chlorine (ClCl) -> O=C(O)c1ncc(S(=O)(=O)CCl)cn1 + hydrogen chloride (Cl) | chlorination of a saturated carbon | -0.983 |
| CS(=O)(=O)c1cnc(C(=O)O)nc1 + nitric acid (O[N+](=O)[O-]) -> CS(=O)(=O)c1cnc(C(=O)O)nc1[N+](=O)[O-] + water (O) | nitration of the aromatic ring with nitric acid | -0.882 |
| CS(=O)(=O)c1cnc(C(=O)O)nc1 + methylamine (CN) -> CNC(=O)c1ncc(S(C)(=O)=O)cn1 + water (O) | condensation of the acid with methylamine | -0.473 |
| CS(=O)(=O)c1cnc(C(=O)O)nc1 + methane (C) -> Cc1ncc(S(C)(=O)=O)cn1 + formic acid (O=CO) | exchange of groups with methane | -0.006 |
| CS(=O)(=O)c1ccc(C(F)(F)F)o1 + methane (C) -> Cc1ccc(S(C)(=O)=O)o1 + fluoroform (FC(F)F) | exchange of groups with methane | -0.091 |
| CS(=O)(=O)c1ccc(C(F)(F)F)o1 + nitric acid (O[N+](=O)[O-]) -> CS(=O)(=O)c1oc(C(F)(F)F)cc1[N+](=O)[O-] + water (O) | nitration of the aromatic ring with nitric acid | -0.816 |
| CS(=O)(=O)c1ccc(C(F)(F)F)o1 + chlorine (ClCl) -> CS(=O)(=O)c1cc(Cl)c(C(F)(F)F)o1 + hydrogen chloride (Cl) | chlorination of the aromatic ring | -0.991 |
| CS(=O)(=O)c1ccc(C(F)(F)F)o1 + nitric acid (O[N+](=O)[O-]) -> CS(=O)(=O)c1cc([N+](=O)[O-])c(C(F)(F)F)o1 + water (O) | nitration of the aromatic ring with nitric acid | -0.812 |
| CS(=O)(=O)c1ccc(C(F)(F)F)o1 + chlorine (ClCl) -> CS(=O)(=O)c1oc(C(F)(F)F)cc1Cl + hydrogen chloride (Cl) | chlorination of the aromatic ring | -0.978 |
| CS(=O)(=O)c1ccc(C(F)(F)F)o1 + chlorine (ClCl) -> O=S(=O)(CCl)c1ccc(C(F)(F)F)o1 + hydrogen chloride (Cl) | chlorination of a saturated carbon | -0.975 |
| OOCC=CC(F)(F)F + water (O) -> OOCC(O)CC(F)(F)F | addition of water to the C=C bond | -0.604 |
| OOCC=CC(F)(F)F + water (O) -> OOCCC(O)C(F)(F)F | addition of water to the C=C bond | -0.537 |
| OOCC=CC(F)(F)F + chlorine (ClCl) -> OOC(Cl)C=CC(F)(F)F + hydrogen chloride (Cl) | chlorination of a saturated carbon | -1.358 |
| OOCC=CC(F)(F)F + hydrogen bromide (Br) -> OOCCC(Br)C(F)(F)F | addition of hydrogen bromide to the C=C bond | -0.704 |
| OOCC=CC(F)(F)F + hydrogen bromide (Br) -> OOCC(Br)CC(F)(F)F | addition of hydrogen bromide to the C=C bond | -0.751 |
| OOCC=CC(F)(F)F + hydrogen chloride (Cl) -> OOCC(Cl)CC(F)(F)F | addition of hydrogen chloride to the C=C bond | -0.739 |
| OOCC=CC(F)(F)F + hydrogen ([H][H]) -> OCC=CC(F)(F)F + water (O) | reduction of the hydroperoxide with hydrogen | -3.322 |
| OOCC=CC(F)(F)F + hydrogen ([H][H]) -> OOCCCC(F)(F)F | hydrogenation of the C=C bond | -1.460 |
| COCC(C)C(=O)OC + chlorine (ClCl) -> COC(=O)C(C)COCCl + hydrogen chloride (Cl) | chlorination of a saturated carbon | -1.417 |
| COCC(C)C(=O)OC + methane (C) -> CCCOC + methyl acetate (COC(C)=O) | exchange of groups with methane | 0.149 |
| COCC(C)C(=O)OC + chlorine (ClCl) -> COCC(CCl)C(=O)OC + hydrogen chloride (Cl) | chlorination of a saturated carbon | -1.225 |
| COCC(C)C(=O)OC + methane (C) -> ethane (CC) + COCCC(=O)OC | exchange of groups with methane | 0.169 |
| COCC(C)C(=O)OC + water (O) -> methanol (CO) + COCC(C)C(=O)O | hydrolysis of the C(=O)-O bond | 0.222 |
| O=CC1CCCC1C(=O)O + water (O) -> O=C(O)C1CCCC1C(O)O | hydration of the carbonyl group | -0.388 |
| O=CC1CCCC1C(=O)O + methanol (CO) -> COC(=O)C1CCCC1C=O + water (O) | esterification with methanol | -0.239 |
| O=CC1CCCC1C(=O)O + hydrogen ([H][H]) -> O=C(O)C1CCCC1CO | hydrogenation of the C=O bond | -0.788 |
| O=CC1CCCC1C(=O)O + methane (C) -> CC1CCCC1C=O + formic acid (O=CO) | exchange of groups with methane | 0.411 |
| O=CC1CCCC1C(=O)O + hydrogen peroxide (OO) -> O=C(O)C1CCCC1C(=O)O + water (O) | oxidation of the C(=O)-H group with hydrogen peroxide | -3.840 |
| O=CC1CCCC1C(=O)O -> formylcyclopentane (O=CC1CCCC1) + carbon dioxide (O=C=O) | loss of carbon dioxide | -0.227 |
| O=CC1CCCC1C(=O)O + chlorine (ClCl) -> O=CC1CCCC1(Cl)C(=O)O + hydrogen chloride (Cl) | chlorination of a saturated carbon | -1.162 |
| O=CC1CCCC1C(=O)O + hydroxylamine (NO) -> O=C(O)C1CCCC1C=NO + water (O) | oxime formation | -0.544 |
| NC(=O)NOC(F)(F)F + water (O) -> NC(=O)O + NOC(F)(F)F | hydrolysis of the C(=O)-N bond | -0.045 |
| NC(=O)NOC(F)(F)F + water (O) -> ammonia (N) + O=C(O)NOC(F)(F)F | hydrolysis of the C(=O)-N bond | 0.198 |
| COCC(C)(CC1SCCN1B(O)O)c1ncsc1SC + chlorine (ClCl) -> COCC(C)(CC1(Cl)SCCN1B(O)O)c1ncsc1SC + hydrogen chloride (Cl) | chlorination of a saturated carbon | -1.084 |
| COCC(C)(CC1SCCN1B(O)O)c1ncsc1SC + methane (C) -> CC1SCCN1B(O)O + COCC(C)(C)c1ncsc1SC | exchange of groups with methane | 0.125 |
| COCC(C)(CC1SCCN1B(O)O)c1ncsc1SC + hydrogen peroxide (OO) -> COCC(C)(CC1N(B(O)O)CCS1=O)c1ncsc1SC + water (O) | oxidation of the sulfur atom with hydrogen peroxide | -2.293 |
| COCC(C)(CC1SCCN1B(O)O)c1ncsc1SC + nitric acid (O[N+](=O)[O-]) -> COCC(C)(CC1SCCN1B(O)O)c1nc([N+](=O)[O-])sc1SC + water (O) | nitration of the aromatic ring with nitric acid | -1.039 |
| COCC(C)(CC1SCCN1B(O)O)c1ncsc1SC + chlorine (ClCl) -> COCC(C)(CC1SCCN1B(O)O)c1nc(Cl)sc1SC + hydrogen chloride (Cl) | chlorination of the aromatic ring | -1.093 |
| COCC(C)(CC1SCCN1B(O)O)c1ncsc1SC + hydrogen peroxide (OO) -> COCC(C)(CC1SCCN1B(O)O)c1ncsc1S(C)=O + water (O) | oxidation of the sulfur atom with hydrogen peroxide | -2.223 |
| COCC(C)(CC1SCCN1B(O)O)c1ncsc1SC + chlorine (ClCl) -> COCC(C)(CC1SCC(Cl)N1B(O)O)c1ncsc1SC + hydrogen chloride (Cl) | chlorination of a saturated carbon | -1.403 |
| O=C(O)c1c[nH]c(C(F)(F)F)n1 + nitric acid (O[N+](=O)[O-]) -> O=C(O)c1nc(C(F)(F)F)[nH]c1[N+](=O)[O-] + water (O) | nitration of the aromatic ring with nitric acid | -0.739 |
| O=C(O)c1c[nH]c(C(F)(F)F)n1 -> FC(F)(F)c1ncc[nH]1 + carbon dioxide (O=C=O) | loss of carbon dioxide | -0.195 |
| O=C(O)c1c[nH]c(C(F)(F)F)n1 + methylamine (CN) -> CNC(=O)c1c[nH]c(C(F)(F)F)n1 + water (O) | condensation of the acid with methylamine | -0.458 |
| O=C(O)c1c[nH]c(C(F)(F)F)n1 + chlorine (ClCl) -> O=C(O)c1nc(C(F)(F)F)[nH]c1Cl + hydrogen chloride (Cl) | chlorination of the aromatic ring | -1.012 |
| O=C(O)c1c[nH]c(C(F)(F)F)n1 + methane (C) -> Cc1nc(C(=O)O)c[nH]1 + fluoroform (FC(F)F) | exchange of groups with methane | -0.090 |
| O=C(O)c1c[nH]c(C(F)(F)F)n1 + methanol (CO) -> COC(=O)c1c[nH]c(C(F)(F)F)n1 + water (O) | esterification with methanol | -0.174 |
| O=C(O)c1c[nH]c(C(F)(F)F)n1 + methane (C) -> Cc1c[nH]c(C(F)(F)F)n1 + formic acid (O=CO) | exchange of groups with methane | 0.331 |
| C=CC(C)CC(C)=O + methanol (CO) -> C=CC(C)CC(C)(O)OC | addition of methanol to the carbonyl group | -0.324 |
| C=CC(C)CC(C)=O + water (O) -> C=CC(C)CC(C)(O)O | hydration of the carbonyl group | -0.265 |
| C=CC(C)CC(C)=O + water (O) -> CC(=O)CC(C)C(C)O | addition of water to the C=C bond | -0.588 |
| C=CC(C)CC(C)=O + chlorine (ClCl) -> C=CC(CCl)CC(C)=O + hydrogen chloride (Cl) | chlorination of a saturated carbon | -1.273 |
| C=CC(C)CC(C)=O + chlorine (ClCl) -> C=CC(C)(Cl)CC(C)=O + hydrogen chloride (Cl) | chlorination of a saturated carbon | -1.328 |
| C=CC(C)CC(C)=O + methylamine (CN) -> C=CC(C)CC(C)=NC + water (O) | imine formation with methylamine | -0.002 |
| C=CC(C)CC(C)=O + hydrogen ([H][H]) -> CCC(C)CC(C)=O | hydrogenation of the C=C bond | -1.299 |
| C=CC(C)CC(C)=O + hydrogen ([H][H]) -> C=CC(C)CC(C)O | hydrogenation of the C=O bond | -0.612 |
| COc1ccc(-c2ccn[nH]2)cc1 + chlorine (ClCl) -> ClCOc1ccc(-c2ccn[nH]2)cc1 + hydrogen chloride (Cl) | chlorination of a saturated carbon | -1.297 |
| COc1ccc(-c2ccn[nH]2)cc1 + chlorine (ClCl) -> COc1ccc(-c2ccn[nH]2)c(Cl)c1 + hydrogen chloride (Cl) | chlorination of the aromatic ring | -1.228 |
| COc1ccc(-c2ccn[nH]2)cc1 + nitric acid (O[N+](=O)[O-]) -> COc1ccc(-c2ccn[nH]2)cc1[N+](=O)[O-] + water (O) | nitration of the aromatic ring with nitric acid | -1.049 |
| COc1ccc(-c2ccn[nH]2)cc1 + nitric acid (O[N+](=O)[O-]) -> COc1ccc(-c2[nH]ncc2[N+](=O)[O-])cc1 + water (O) | nitration of the aromatic ring with nitric acid | -1.186 |
| COc1ccc(-c2ccn[nH]2)cc1 + chlorine (ClCl) -> COc1ccc(-c2ccn[nH]2)cc1Cl + hydrogen chloride (Cl) | chlorination of the aromatic ring | -1.187 |
| CC(=O)NCC(=O)Nc1cccc(S)c1 + chlorine (ClCl) -> O=C(CCl)NCC(=O)Nc1cccc(S)c1 + hydrogen chloride (Cl) | chlorination of a saturated carbon | -1.113 |
| CC(=O)NCC(=O)Nc1cccc(S)c1 + chlorine (ClCl) -> CC(=O)NCC(=O)Nc1cccc(S)c1Cl + hydrogen chloride (Cl) | chlorination of the aromatic ring | -1.165 |
| CC(=O)NCC(=O)Nc1cccc(S)c1 + chlorine (ClCl) -> CC(=O)NCC(=O)Nc1ccc(Cl)c(S)c1 + hydrogen chloride (Cl) | chlorination of the aromatic ring | -1.254 |
| CC(=O)NCC(=O)Nc1cccc(S)c1 + nitric acid (O[N+](=O)[O-]) -> CC(=O)NCC(=O)Nc1cccc(S)c1[N+](=O)[O-] + water (O) | nitration of the aromatic ring with nitric acid | -1.024 |
| CC(=O)NCC(=O)Nc1cccc(S)c1 + methane (C) -> CCNC(C)=O + O=CNc1cccc(S)c1 | exchange of groups with methane | 0.485 |
| CC(=O)NCC(=O)Nc1cccc(S)c1 + water (O) -> acetic acid (CC(=O)O) + NCC(=O)Nc1cccc(S)c1 | hydrolysis of the C(=O)-N bond | 0.247 |
| CC(=O)NCC(=O)Nc1cccc(S)c1 + water (O) -> CC(=O)NCC(=O)O + Nc1cccc(S)c1 | hydrolysis of the C(=O)-N bond | 0.211 |
| CC(=O)NCC(=O)Nc1cccc(S)c1 + nitric acid (O[N+](=O)[O-]) -> CC(=O)NCC(=O)Nc1cc(S)ccc1[N+](=O)[O-] + water (O) | nitration of the aromatic ring with nitric acid | -1.263 |